# Conformers (computed, isolated molecules, atoms numbered as in the SMILES, hydrogens last, from a machine-learned potential, ±0.4 kJ/mol)

## CCCC(=O)/C=C/[SiH3]

| conformer | shape | relative energy (kJ/mol) |
| --- | --- | --- |
| 1 | C1-C2-C3-C4 180°; C2-C3-C4-O5 0°; C3-C4-C6-C7 0° | 0.00 |
| 2 | C1-C2-C3-C4 -72°; C2-C3-C4-O5 -8°; C3-C4-C6-C7 2° | 0.32 |
| 3 | C1-C2-C3-C4 180°; C2-C3-C4-O5 0°; C3-C4-C6-C7 180° | 0.39 |
| 4 | C1-C2-C3-C4 179°; C2-C3-C4-O5 -93°; C3-C4-C6-C7 0° | 2.97 |
| 5 | C1-C2-C3-C4 64°; C2-C3-C4-O5 -109°; C3-C4-C6-C7 -176° | 3.50 |

## C=COOC

| conformer | shape | relative energy (kJ/mol) |
| --- | --- | --- |
| 1 | C1-C2-O3-O4 0°; C2-O3-O4-C5 -103° | 0.00 |
| 2 | C1-C2-O3-O4 152°; C2-O3-O4-C5 -98° | 5.69 |

## CO[C@H](O)C(=O)CC1CCC1

| conformer | shape | relative energy (kJ/mol) |
| --- | --- | --- |
| 1 | C1-O2-C3-O4 -64°; O2-C3-O4-H16 -102°; O2-C3-C5-O6 118°; C3-C5-C7-C8 -172°; C5-C7-C8-C9 174°; hydrogen bond O4-H···O6 2.02 Å | 0.00 |
| 2 | C1-O2-C3-O4 -64°; O2-C3-O4-H16 -104°; O2-C3-C5-O6 120°; C3-C5-C7-C8 99°; C5-C7-C8-C9 67°; hydrogen bond O4-H···O6 2.02 Å | 2.54 |
| 3 | C1-O2-C3-O4 -63°; O2-C3-O4-H16 -101°; O2-C3-C5-O6 118°; C3-C5-C7-C8 -72°; C5-C7-C8-C9 -64°; hydrogen bond O4-H···O6 2.01 Å | 2.57 |
| 4 | C1-O2-C3-O4 -63°; O2-C3-O4-H16 -101°; O2-C3-C5-O6 117°; C3-C5-C7-C8 178°; C5-C7-C8-C9 -75°; hydrogen bond O4-H···O6 2.02 Å | 2.90 |
| 5 | C1-O2-C3-O4 -64°; O2-C3-O4-H16 -102°; O2-C3-C5-O6 118°; C3-C5-C7-C8 -173°; C5-C7-C8-C9 172°; hydrogen bond O4-H···O6 2.02 Å | 3.26 |

## C=C[C@]12CCC[C@@H]1OCNC2

| conformer | shape | relative energy (kJ/mol) |
| --- | --- | --- |
| 1 | C1-C2-C3-C4 -31°; C2 on C3 axial; C4 on C3 equatorial; C6 on C7 equatorial | 0.00 |
| 2 | C1-C2-C3-C4 -9°; C2 on C3 axial; C4 on C3 equatorial; C6 on C7 equatorial | 13.97 |
| 3 | C1-C2-C3-C4 131°; C2 on C3 axial; C4 on C3 equatorial; C6 on C7 equatorial | 23.09 |
| 4 | C1-C2-C3-C4 -13° | 27.54 |

## NCc1ccsc1OC(F)(F)F

| conformer | shape | relative energy (kJ/mol) |
| --- | --- | --- |
| 1 | H13-N1-C2-C3 66°; N1-C2-C3-C4 60°; S6-C7-O8-C9 -91°; C7-O8-C9-F10 62° | 0.00 |
| 2 | H13-N1-C2-C3 175°; N1-C2-C3-C4 -41°; S6-C7-O8-C9 -91°; C7-O8-C9-F10 63° | 0.19 |
| 3 | H13-N1-C2-C3 -59°; N1-C2-C3-C4 -73°; S6-C7-O8-C9 87°; C7-O8-C9-F10 -62° | 0.48 |
| 4 | H13-N1-C2-C3 60°; N1-C2-C3-C4 -80°; S6-C7-O8-C9 -84°; C7-O8-C9-F10 -59° | 7.79 |

## NCc1cc(C(F)(F)F)[nH]n1

| conformer | shape | relative energy (kJ/mol) |
| --- | --- | --- |
| 1 | H12-N1-C2-C3 -174°; N1-C2-C3-C4 39°; C4-C5-C6-F7 -77° | 0.00 |
| 2 | H12-N1-C2-C3 -69°; N1-C2-C3-C4 -39°; C4-C5-C6-F7 156° | 0.00 |
| 3 | H12-N1-C2-C3 -55°; N1-C2-C3-C4 -147°; C4-C5-C6-F7 179° | 1.80 |